Relaxed molecules: calculated positions (Å); atoms in the order of the SMILES, hydrogens last

atom x y z
C1 -2.641 -0.600 -1.232
C2 -1.929 -0.014 -0.262
C3 -2.492 0.029 1.139
O4 -1.525 -0.162 2.163
C5 -0.964 -1.387 2.263
C6 -1.240 -2.478 1.539
S7 -0.459 -3.998 1.937
C8 0.533 -4.227 0.445
C9 -0.637 0.650 -0.515
C10 0.233 0.166 -1.503
C11 1.429 0.800 -1.779
C12 1.796 1.942 -1.065
O13 2.988 2.496 -1.408
C14 3.374 3.664 -0.709
C15 0.959 2.429 -0.066
C16 -0.241 1.773 0.205
H17 -2.329 -0.561 -2.266
H18 -3.567 -1.115 -1.009
H19 -2.909 1.014 1.345
H20 -3.292 -0.709 1.238
H21 -0.230 -1.413 3.056
H22 -1.953 -2.476 0.727
H23 1.278 -3.439 0.358
H24 1.029 -5.191 0.534
H25 -0.104 -4.236 -0.437
H26 -0.028 -0.732 -2.044
H27 2.103 0.421 -2.534
H28 3.493 3.465 0.357
H29 2.647 4.465 -0.849
H30 4.328 3.963 -1.130
H31 1.224 3.302 0.510
H32 -0.872 2.160 0.992

SMILES: C=C(CO/C=C/SC)c1ccc(OC)cc1

atom x y z
N1 0.029 -3.207 3.216
C2 0.964 -2.564 2.992
C3 2.126 -1.739 2.661
C4 1.730 -0.299 2.337
O5 1.295 0.262 3.566
C6 0.662 -0.219 1.293
C7 0.817 0.452 0.147
C8 -0.185 0.581 -0.916
C9 -1.320 -0.237 -0.980
C10 -2.252 -0.075 -1.991
C11 -2.061 0.910 -2.964
C12 -3.020 1.073 -4.016
N13 -3.794 1.201 -4.869
C14 -0.930 1.725 -2.919
C15 -0.003 1.553 -1.903
H16 2.810 -1.734 3.509
H17 2.635 -2.184 1.808
H18 2.628 0.215 1.979
H19 0.878 1.106 3.380
H20 -0.268 -0.721 1.535
H21 1.757 0.967 -0.030
H22 -1.469 -1.017 -0.247
H23 -3.122 -0.712 -2.039
H24 -0.785 2.481 -3.676
H25 0.874 2.185 -1.869

SMILES: N#CC[C@H](O)/C=C/c1ccc(C#N)cc1